Bond dissociation enthalpies of Nc1cccc(OCCl)c1, computed (gas phase, 298.15 K, from a machine-learned potential, ±2 kJ/mol)

bond	radicals formed	bond dissociation enthalpy (kJ/mol)
C-H	Nc1[c]ccc(OCCl)c1 + hydrogen atom ([H])	478
C-H	Nc1cc[c]c(OCCl)c1 + hydrogen atom ([H])	476
C-H	Nc1[c]c(OCCl)ccc1 + hydrogen atom ([H])	475
C-H	Nc1c[c]cc(OCCl)c1 + hydrogen atom ([H])	471
C-N	amino radical ([NH2]) + ClCOc1c[c]ccc1	437
C-O	Nc1c[c]ccc1 + [O]CCl	419
C-H	Nc1cccc(O[CH]Cl)c1 + hydrogen atom ([H])	405
N-H	[NH]c1cccc(OCCl)c1 + hydrogen atom ([H])	381
C-Cl	[CH2]Oc1cccc(N)c1 + chlorine atom ([Cl])	346
C-O	Nc1cccc([O])c1 + [CH2]Cl	272